## Electron affinities of radicals, computed (isolated molecules, 298.15 K, from a machine-learned potential, ±0.02 eV)

| radical | anion | electron affinity (eV) |
| --- | --- | --- |
| C=CC(C[O])OC(C)=N | C=CC(C[O-])OC(C)=N | 2.410 |
| C=C[C](OC(C)=N)C(=O)O | C=C[C-](OC(C)=N)C(=O)O | 1.929 |
| C=CC(OC(C)=N)C([O])=O | C=CC(OC(C)=N)C(=O)[O-] | 3.840 |